# Reaction thermochemistry, computed (isolated molecules, 298.15 K, ±1.7 kJ/mol)

{"reaction": "OCC1CO1 + ClCl ⇌ OC(Cl)C1CO1 + Cl", "type": "chlorination of a saturated carbon", "delta_h_kj_per_mol": -138, "delta_g_kj_per_mol": -136}
{"reaction": "OCC1CO1 + O ⇌ OCC(O)CO", "type": "opening of the epoxide with water", "delta_h_kj_per_mol": -97, "delta_g_kj_per_mol": -51}
{"reaction": "OCC1CO1 + C ⇌ CC1CO1 + CO", "type": "exchange of groups with methane", "delta_h_kj_per_mol": 26, "delta_g_kj_per_mol": 16}
{"reaction": "OCC1CO1 + ClCl ⇌ OCC1(Cl)CO1 + Cl", "type": "chlorination of a saturated carbon", "delta_h_kj_per_mol": -133, "delta_g_kj_per_mol": -131}
{"reaction": "OCC1CO1 ⇌ C=C1CO1 + O", "type": "loss of water", "delta_h_kj_per_mol": 67, "delta_g_kj_per_mol": 20}
{"reaction": "OCC1CO1 ⇌ O=CC1CO1 + [H][H]", "type": "loss of hydrogen from the alcohol", "delta_h_kj_per_mol": 82, "delta_g_kj_per_mol": 44}
{"reaction": "OCCF + C ⇌ CCO + CF", "type": "exchange of groups with methane", "delta_h_kj_per_mol": 26, "delta_g_kj_per_mol": 21}
{"reaction": "OCCF + ClCl ⇌ OC(Cl)CF + Cl", "type": "chlorination of a saturated carbon", "delta_h_kj_per_mol": -132, "delta_g_kj_per_mol": -130}
{"reaction": "OCCF ⇌ C=CF + O", "type": "loss of water", "delta_h_kj_per_mol": 37, "delta_g_kj_per_mol": -8}
{"reaction": "OCCF ⇌ O=CCF + [H][H]", "type": "loss of hydrogen from the alcohol", "delta_h_kj_per_mol": 89, "delta_g_kj_per_mol": 51}
{"reaction": "OCCF + C ⇌ CCF + CO", "type": "exchange of groups with methane", "delta_h_kj_per_mol": 23, "delta_g_kj_per_mol": 15}
{"reaction": "OCCF + ClCl ⇌ OCC(F)Cl + Cl", "type": "chlorination of a saturated carbon", "delta_h_kj_per_mol": -129, "delta_g_kj_per_mol": -127}
{"reaction": "OCF + ClCl ⇌ OC(F)Cl + Cl", "type": "chlorination of a saturated carbon", "delta_h_kj_per_mol": -135, "delta_g_kj_per_mol": -133}
{"reaction": "OCF ⇌ O=CF + [H][H]", "type": "loss of hydrogen from the alcohol", "delta_h_kj_per_mol": 41, "delta_g_kj_per_mol": 5}
{"reaction": "OCO + ClCl ⇌ OC(O)Cl + Cl", "type": "chlorination of a saturated carbon", "delta_h_kj_per_mol": -140, "delta_g_kj_per_mol": -141}
{"reaction": "OCO ⇌ O=CO + [H][H]", "type": "loss of hydrogen from the alcohol", "delta_h_kj_per_mol": 13, "delta_g_kj_per_mol": -23}